Bond lengths and angles (computed, gas phase, atoms numbered as in the SMILES, hydrogens last):

**Nc1nc(N)c([N+](=O)[O-])c([C@@H](c2nnn[nH]2)[C@H](NO)OCO)n1**

bond,length (Å)
N1-C2,1.343
C2:N3,1.331
N3:C4,1.333
C4-N5,1.339
C4:C6,1.423
C6-N7,1.431
N7=O8,1.230
N7-O9,1.232
C6:C10,1.401
C10-C11,1.519
C11-C12,1.492
C12:N13,1.315
N13:N14,1.362
N14:N15,1.288
N15:N16,1.342
C11-C17,1.532
C17-N18,1.447
N18-O19,1.435
C17-O20,1.404
O20-C21,1.416
C21-O22,1.385
C10:N23,1.320
N23:C2,1.347
N16:C12,1.339

angle,value (degrees)
N1-C2-N3,117.1
N1-C2-N23,115.9
N3-C2-N23,127.0
C2-N3-C4,117.0
N3-C4-N5,116.2
N3-C4-C6,120.0
N5-C4-C6,123.7
C4-C6-N7,120.4
C4-C6-C10,117.7
N7-C6-C10,121.9
C6-N7-O8,118.9
C6-N7-O9,118.7
O8-N7-O9,122.4
C6-C10-C11,123.9

**Nc1nc(NC(=O)c2cnon2)cc2ccsc12**

bond,length (Å)
N1-C2,1.375
C2:N3,1.321
N3:C4,1.348
C4-N5,1.403
N5-C6,1.353
C6=O7,1.217
C6-C8,1.489
C8:C9,1.418
C9:N10,1.300
N10:O11,1.374
O11:N12,1.360
C4:C13,1.379
C13:C14,1.406
C14:C15,1.434
C15:C16,1.358
C16:S17,1.725
S17:C18,1.728
C18:C2,1.407
N12:C8,1.303
C18:C14,1.397

angle,value (degrees)
N1-C2-N3,117.6
N1-C2-C18,121.5
N3-C2-C18,120.8
C2-N3-C4,119.0
N3-C4-N5,111.1
N3-C4-C13,125.2
N5-C4-C13,123.7
C4-N5-C6,128.1
N5-C6-O7,126.6
N5-C6-C8,113.7
O7-C6-C8,119.7
C6-C8-C9,127.3
C6-C8-N12,124.1
C9-C8-N12,108.6

**Nc1nc(NO)c(Cl)c(NC(=O)[C@@H]2CC[C@@H]3CCCCO[C@@H]3C2)n1**

bond,length (Å)
N1-C2,1.363
C2:N3,1.337
N3:C4,1.333
C4-N5,1.366
N5-O6,1.405
C4:C7,1.395
C7-Cl8,1.725
C7:C9,1.394
C9-N10,1.375
N10-C11,1.403
C11=O12,1.211
C11-C13,1.506
C13-C14,1.532
C14-C15,1.534
C15-C16,1.526
C16-C17,1.525
C17-C18,1.530
C18-C19,1.525
C19-C20,1.517
C20-O21,1.417
O21-C22,1.419
C22-C23,1.523
C9:N24,1.337
N24:C2,1.331
C23-C13,1.533
C22-C16,1.546

angle,value (degrees)
N1-C2-N3,116.4
N1-C2-N24,116.5
N3-C2-N24,127.1
C2-N3-C4,115.7
N3-C4-N5,116.4
N3-C4-C7,122.1
N5-C4-C7,121.5
C4-N5-O6,115.1
C4-C7-Cl8,120.2
C4-C7-C9,117.2
Cl8-C7-C9,122.7
C7-C9-N10,118.7
C7-C9-N24,121.1
N10-C9-N24,120.2

**Nc1nc(NO)c(Cl)c(NC(=O)[C@@H]2CC[C@@H]3CCCCO[C@H]3C2)n1**

bond,length (Å)
N1-C2,1.353
C2:N3,1.340
N3:C4,1.333
C4-N5,1.369
N5-O6,1.406
C4:C7,1.397
C7-Cl8,1.726
C7:C9,1.392
C9-N10,1.377
N10-C11,1.397
C11=O12,1.214
C11-C13,1.517
C13-C14,1.539
C14-C15,1.528
C15-C16,1.526
C16-C17,1.531
C17-C18,1.531
C18-C19,1.526
C19-C20,1.522
C20-O21,1.417
O21-C22,1.432
C22-C23,1.529
C9:N24,1.328
N24:C2,1.331
C23-C13,1.535
C22-C16,1.537

angle,value (degrees)
N1-C2-N3,118.2
N1-C2-N24,115.3
N3-C2-N24,126.5
C2-N3-C4,115.7
N3-C4-N5,116.3
N3-C4-C7,122.5
N5-C4-C7,121.2
C4-N5-O6,114.8
C4-C7-Cl8,120.6
C4-C7-C9,116.7
Cl8-C7-C9,122.7
C7-C9-N10,119.9
C7-C9-N24,121.3
N10-C9-N24,118.7